Enthalpies of homolysis, calculated (isolated molecules, 298.15 K, ±2 kJ/mol):

CC(=O)NC1COC(N)C1:

bond	radicals formed	enthalpy of homolysis (kJ/mol)
C-C	[CH3] + NC1CC(N[C]=O)CO1	370
C-N	C[C]=O + [NH]C1COC(N)C1	405
C-N	CC([NH])=O + NC1C[CH]CO1	397
C-N	CC(=O)NC1C[CH]OC1 + [NH2]	369
C-H	[CH2]C(=O)NC1COC(N)C1 + [H]	412
N-H	CC(=O)[N]C1COC(N)C1 + [H]	449
C-H	CC(=O)N[C]1COC(N)C1 + [H]	398
C-H	CC(=O)NC1[CH]OC(N)C1 + [H]	392
C-H	CC(=O)NC1CO[C](N)C1 + [H]	390
N-H	CC(=O)NC1COC([NH])C1 + [H]	426
C-H	CC(=O)NC1[CH]C(N)OC1 + [H]	421

CC(=O)NC1COC(OC(C)=O)C1:

bond	radicals formed	enthalpy of homolysis (kJ/mol)
C-C	[CH3] + CC(=O)OC1CC(N[C]=O)CO1	371
C-N	C[C]=O + CC(=O)OC1CC([NH])CO1	407
C-N	CC([NH])=O + CC(=O)OC1C[CH]CO1	398
C-O	CC(=O)NC1C[CH]OC1 + CC([O])=O	378
C-O	CC(=O)NC1COC([O])C1 + C[C]=O	408
C-C	CC(=O)NC1COC(O[C]=O)C1 + [CH3]	391
C-H	[CH2]C(=O)NC1COC(OC(C)=O)C1 + [H]	416
N-H	CC(=O)[N]C1COC(OC(C)=O)C1 + [H]	452
C-H	CC(=O)N[C]1COC(OC(C)=O)C1 + [H]	396
C-H	CC(=O)NC1[CH]OC(OC(C)=O)C1 + [H]	404
C-H	CC(=O)NC1CO[C](OC(C)=O)C1 + [H]	401
C-H	[CH2]C(=O)OC1CC(NC(C)=O)CO1 + [H]	412
C-H	CC(=O)NC1[CH]C(OC(C)=O)OC1 + [H]	419

CC(=O)NC1COC(OP(=O)(O)O)C1:

bond	radicals formed	enthalpy of homolysis (kJ/mol)
C-C	[CH3] + O=[C]NC1COC(OP(=O)(O)O)C1	376
C-N	C[C]=O + [NH]C1COC(OP(=O)(O)O)C1	421
C-N	CC([NH])=O + O=P(O)(O)OC1C[CH]CO1	414
C-O	CC(=O)NC1C[CH]OC1 + [O]P(=O)(O)O	423
O-P	CC(=O)NC1COC([O])C1 + O=[P](O)O	489
O-P	CC(=O)NC1COC(O[P](=O)O)C1 + [OH]	528
C-H	[CH2]C(=O)NC1COC(OP(=O)(O)O)C1 + [H]	412
N-H	CC(=O)[N]C1COC(OP(=O)(O)O)C1 + [H]	467
C-H	CC(=O)N[C]1COC(OP(=O)(O)O)C1 + [H]	407
C-H	CC(=O)NC1[CH]OC(OP(=O)(O)O)C1 + [H]	423
C-H	CC(=O)NC1CO[C](OP(=O)(O)O)C1 + [H]	405
O-H	CC(=O)NC1COC(OP([O])(=O)O)C1 + [H]	495
C-H	CC(=O)NC1[CH]C(OP(=O)(O)O)OC1 + [H]	419